## Acidities of CC(=O)OC1CCN(CO)C(=O)C1, computed (gas phase, 298.15 K, ±0.6 kcal/mol)

ion formed: atom; deprotonation enthalpy (kcal/mol)
CC(=O)OC1[CH-]C(=O)N(CO)CC1: C; 356.9
CC(=O)OC1CCN(C[O-])C(=O)C1: O; 361.6
[CH2-]C(=O)OC1CCN(CO)C(=O)C1: C; 363.6